Reaction enthalpies from bond strengths, computed (isolated molecules, 298.15 K, bond dissociation enthalpies in kJ/mol, ±2 kJ/mol)

CCCCCc1ccccc1 + C -> CCCCCc1ccc(C)cc1 + [H][H]: ΔH 43 kJ/mol
  broken: C-H in CCCCCc1ccccc1 472, C-H in C 438
  formed: C-C in CCCCCc1ccc(C)cc1 432, H-H in [H][H] 435